## Geometry and vibrations, calculated (gas phase, Å, at the energy minimum)

### N#C[C@](O)(C[N+](=O)[O-])c1ccc([N+](=O)[O-])cc1, C9H7N3O5

24
N#C[C@](O)(C[N+](=O)[O-])c1ccc([N+](=O)[O-])cc1 C9H7N3O5
C -0.811 1.561 1.436
C -1.332 0.274 0.777
N -3.353 0.929 -0.791
O -1.773 3.501 2.257
C 1.192 -0.198 -2.031
H -0.489 1.078 -1.695
O 3.322 -1.207 -3.350
N 3.072 -1.759 -2.290
O -1.706 -0.681 1.728
N -1.870 2.294 2.203
O -2.745 1.627 2.748
C 1.935 -1.246 -1.511
C 0.118 0.277 -1.293
H 1.450 0.219 -2.991
C -2.475 0.620 -0.105
C 1.643 -1.831 -0.291
H -2.335 -0.247 2.320
H -0.425 2.266 0.708
O 3.694 -2.701 -1.825
H 2.245 -2.652 0.066
C 0.568 -1.343 0.442
H -0.041 1.297 2.157
H 0.308 -1.787 1.390
C -0.192 -0.290 -0.059

Vibrational wavenumbers, cm⁻¹: 24, 39, 48, 56, 84, 110, 136, 175, 200, 233, 292, 308, 350, 370, 417, 438, 460, 490, 526, 533, 579, 594, 614, 638, 670, 709, 738, 771, 790, 855, 864, 879, 914, 942, 973, 991, 1005, 1035, 1121, 1134, 1137, 1160, 1201, 1220, 1276, 1325, 1336, 1347, 1386, 1402, 1417, 1445, 1460, 1535, 1592, 1623, 1651, 1659, 2288, 3098, 3179, 3187, 3227, 3238, 3239, 3724
Zero-point energy: 4.492 eV
Entropy at 298.15 K (vibrations below 60 cm^-1 counted as 60): 517.5 J/(mol K)
Rotational constants (GHz): 1.221, 0.213, 0.208

### N#C[C@](O)(C[N+](=O)[O-])c1ccccc1, C9H8N2O3

22
N#C[C@](O)(C[N+](=O)[O-])c1ccccc1 C9H8N2O3
C 2.447 0.645 -1.116
N -1.939 0.051 2.624
H 1.171 1.793 0.168
C 0.303 -1.117 -1.348
N -1.638 2.832 0.335
O -1.652 0.263 3.784
C 1.489 -1.364 -2.031
C -0.805 -0.218 1.681
H -0.538 -1.786 -1.444
H 3.273 1.336 -1.030
O -3.080 0.010 2.174
H -0.668 -1.298 1.672
H -2.881 -0.404 0.257
C 2.562 -0.488 -1.916
C 1.264 0.898 -0.435
C -1.402 1.702 0.274
O -2.127 -0.472 -0.344
H 3.480 -0.681 -2.451
H 0.063 0.271 2.109
H 1.571 -2.240 -2.658
C 0.192 0.017 -0.550
C -1.084 0.252 0.246

Vibrational wavenumbers, cm⁻¹: 28, 37, 80, 92, 124, 167, 241, 260, 279, 346, 407, 409, 437, 465, 515, 575, 592, 607, 625, 658, 708, 722, 777, 791, 864, 910, 936, 948, 971, 996, 1013, 1019, 1052, 1100, 1138, 1158, 1177, 1204, 1223, 1275, 1328, 1335, 1359, 1404, 1420, 1459, 1487, 1533, 1620, 1636, 1653, 2286, 3099, 3177, 3180, 3190, 3201, 3212, 3225, 3731
Zero-point energy: 4.430 eV
Entropy at 298.15 K (vibrations below 60 cm^-1 counted as 60): 460.6 J/(mol K)
Rotational constants (GHz): 1.398, 0.427, 0.413

### N#C[C@](O)(C[SiH3])C(F)F, C4H7F2NOSi

16
N#C[C@](O)(C[SiH3])C(F)F C4H7F2NOSi
O -0.773 -0.851 -1.087
H -1.450 -0.575 -1.714
C -1.298 1.084 0.196
H -1.166 -1.178 2.206
C 0.422 1.158 -1.544
H 1.667 -0.549 0.007
H 1.122 -1.626 2.823
H 1.216 0.608 -2.047
F -0.510 1.510 -2.466
N -2.141 1.683 0.712
H 0.126 -2.825 0.997
Si 0.170 -1.534 1.700
F 0.922 2.289 -1.010
H 1.128 0.684 1.140
C 0.798 -0.172 0.552
C -0.234 0.295 -0.466

Vibrational wavenumbers, cm⁻¹: 66, 84, 108, 134, 150, 190, 214, 313, 335, 404, 427, 450, 535, 549, 563, 627, 735, 739, 779, 855, 942, 961, 973, 1035, 1084, 1140, 1145, 1183, 1246, 1295, 1366, 1384, 1412, 1457, 2261, 2275, 2285, 2291, 3048, 3112, 3114, 3803
Zero-point energy: 2.918 eV
Entropy at 298.15 K (vibrations below 60 cm^-1 counted as 60): 421.5 J/(mol K)
Rotational constants (GHz): 2.082, 0.905, 0.844

### N#C[C@](O)(C[SiH3])C(N)=O, C4H8N2O2Si

17
N#C[C@](O)(C[SiH3])C(N)=O C4H8N2O2Si
O 1.168 0.584 -2.278
H -0.979 -1.966 1.994
C -0.186 -0.195 -0.491
H 0.722 -0.964 3.375
Si 0.396 -1.435 2.015
C -1.650 -0.111 -0.313
C 0.514 0.051 0.855
N -2.783 0.058 -0.154
N -0.293 2.091 -1.414
H -1.143 2.223 -0.896
H 1.568 0.251 0.647
H 1.354 -2.481 1.626
C 0.275 0.876 -1.506
H 0.799 -1.262 -1.709
O 0.152 -1.450 -1.010
H 0.101 0.938 1.338
H -0.017 2.790 -2.080

Vibrational wavenumbers, cm⁻¹: 52, 67, 108, 139, 157, 193, 224, 330, 372, 379, 437, 482, 508, 542, 547, 560, 599, 650, 718, 766, 800, 849, 942, 960, 972, 988, 1052, 1118, 1148, 1235, 1254, 1374, 1432, 1456, 1638, 1777, 2255, 2270, 2285, 2286, 3044, 3102, 3593, 3660, 3724
Zero-point energy: 3.288 eV
Entropy at 298.15 K (vibrations below 60 cm^-1 counted as 60): 425.3 J/(mol K)
Rotational constants (GHz): 1.926, 1.028, 0.853

### N#C[C@](O)(C[SiH3])OC(F)(F)F, C4H6F3NO2Si

17
N#C[C@](O)(C[SiH3])OC(F)(F)F C4H6F3NO2Si
F 2.247 -1.682 0.820
F 1.749 -2.416 -1.133
Si -2.078 1.630 0.309
C -0.567 -1.349 0.116
H 0.113 1.824 -0.818
N -1.205 -2.311 0.179
F 3.403 -1.072 -0.897
C 2.185 -1.348 -0.480
O 0.480 0.373 1.348
H -0.883 0.618 -1.624
C 0.205 -0.078 0.069
H -2.839 0.490 0.849
H -1.652 2.520 1.400
O 1.413 -0.261 -0.694
C -0.578 0.997 -0.649
H -2.915 2.383 -0.642
H 0.924 -0.318 1.849

Vibrational wavenumbers, cm⁻¹: 53, 60, 100, 106, 130, 164, 189, 241, 270, 353, 394, 413, 444, 503, 540, 549, 557, 610, 640, 654, 754, 758, 778, 855, 899, 943, 962, 972, 1046, 1053, 1142, 1198, 1231, 1277, 1282, 1304, 1412, 1457, 2264, 2273, 2286, 2290, 3066, 3125, 3818
Zero-point energy: 2.816 eV
Entropy at 298.15 K (vibrations below 60 cm^-1 counted as 60): 452.6 J/(mol K)
Rotational constants (GHz): 1.876, 0.579, 0.529

### N#C[C@](O)(Cc1ccc(C(F)(F)F)cc1)B(O)O, C10H9BF3NO3

27
N#C[C@](O)(Cc1ccc(C(F)(F)F)cc1)B(O)O C10H9BF3NO3
H -1.192 3.244 -0.508
C -1.839 0.155 -1.745
C 0.283 0.180 -0.583
C 1.500 -0.538 -0.073
C -0.695 -0.500 -1.312
H 1.803 -1.330 -0.757
B 2.627 -1.820 1.869
C 1.267 -1.171 1.318
F -3.789 1.676 -2.987
H 0.848 2.074 0.253
C -2.017 1.502 -1.449
C -1.054 2.195 -0.725
F -3.075 3.502 -2.093
H 2.332 0.160 0.024
O 0.877 -0.197 2.281
N -0.584 -3.032 1.119
O 3.113 -1.452 3.073
C -3.276 2.199 -1.870
O 3.266 -2.705 1.073
C 0.231 -2.216 1.212
H 4.066 -3.052 1.472
F -4.225 2.110 -0.926
H -0.560 -1.549 -1.540
H 0.062 0.224 1.988
C 0.090 1.533 -0.297
H 2.530 -0.814 3.497
H -2.588 -0.377 -2.313

Vibrational wavenumbers, cm⁻¹: 5, 34, 39, 44, 67, 108, 111, 146, 155, 192, 238, 267, 301, 341, 351, 382, 392, 414, 417, 427, 447, 512, 534, 562, 585, 598, 609, 628, 645, 659, 676, 714, 762, 779, 833, 860, 866, 908, 976, 984, 996, 1022, 1038, 1057, 1058, 1091, 1106, 1133, 1180, 1208, 1210, 1234, 1253, 1305, 1339, 1343, 1356, 1359, 1421, 1450, 1481, 1489, 1560, 1628, 1669, 2276, 3058, 3117, 3181, 3192, 3212, 3214, 3785, 3816, 3859
Zero-point energy: 5.161 eV
Entropy at 298.15 K (vibrations below 60 cm^-1 counted as 60): 553.0 J/(mol K)
Rotational constants (GHz): 1.127, 0.173, 0.166